Calculated molecules in contact (isolated molecules, best geometry found, against the relaxed molecules far apart, ±0.4 kJ/mol):

pair,binding energy (kJ/mol),closest contact
C=C[C@@H](Cl)CO with fluoromethane (CF),13.7,H···F 1.99 Å